**Calculated geometry and vibrations of C#CC[C@@H](C=C)OC/C=C\O, C9H12O2 (gas phase, Å, at the energy minimum)**

23
C#CC[C@@H](C=C)OC/C=C\O
H 1.44 0.08 0.46
C 0.85 -1.52 2.55
C 0.43 -0.34 0.41
H 0.08 0.45 -2.08
O -2.69 2.11 -0.07
C -0.02 1.23 -1.32
H -0.15 0.31 2.36
C 1.53 -2.09 -0.98
C 1.61 -2.25 3.13
C -2.14 2.63 -1.19
H 1.49 -2.99 -1.58
H -2.08 1.44 0.26
H -0.71 2.81 -2.67
H 0.98 1.66 -1.16
O -0.46 0.64 -0.09
C 0.43 -1.57 -0.45
H -2.75 3.41 -1.62
C -0.06 -0.63 1.83
H -1.05 -1.08 1.77
H 2.50 -1.64 -0.82
C -0.98 2.28 -1.77
H 2.28 -2.90 3.65
H -0.54 -2.03 -0.61

Harmonic vibrations (cm^-1): 11, 51, 66, 74, 88, 122, 152, 258, 288, 323, 340, 372, 396, 420, 514, 536, 646, 659, 661, 705, 728, 816, 853, 925, 954, 963, 964, 971, 1016, 1032, 1045, 1092, 1117, 1152, 1163, 1247, 1264, 1269, 1306, 1316, 1355, 1369, 1396, 1449, 1466, 1466, 1486, 1525, 1696, 1730, 2182, 2982, 3011, 3024, 3050, 3098, 3144, 3155, 3189, 3211, 3240, 3464, 3706
Zero-point energy: 119.0 kcal/mol
Entropy at 298.15 K (vibrations below 60 cm^-1 counted as 60): 467.0 J/(mol K)
Rotational constants (GHz): 1.989, 0.563, 0.467